Acidities (computed, gas phase, 298.15 K, machine-learned potential, ±3 kJ/mol):

CCOC(C(=O)c1nnc(COC)c(CO)n1)c1nnon1:

ion formed: atom; deprotonation enthalpy (kJ/mol)
CCO[C-](C(=O)c1nnc(COC)c(CO)n1)c1nnon1: C; 1359.7
CCOC(C(=O)c1nnc(COC)c(C[O-])n1)c1nnon1: O; 1473.6

CCOC(C)C1CCOc2[nH]cc(C)c21:

CCOC(C)C1CCOc2[n-]cc(C)c21: N; 1479.6

CCOC(C)OC1CC1(F)Sc1ncn[nH]1:

CCOC(C)OC1CC1(F)Sc1ncn[n-]1: N; 1407.1